Electron affinities of radicals (computed, gas phase, 298.15 K, ±0.02 eV)

radical                 anion                    electron affinity (eV)
CC(C)c1ccnc([S])c1      CC(C)c1ccnc([S-])c1      2.576
CN(C)C1=N[N]CC1         CN(C)C1=N[N-]CC1         0.666
COC(=O)[C](CO)CSC       COC(=O)[C-](CO)CSC       2.086
COC(=O)C(C[O])CSC       COC(=O)C(C[O-])CSC       2.455
[O]c1cscc1F             [O-]c1cscc1F             2.276
[CH2]C(=O)CC(=O)C=CCBr  [CH2-]C(=O)CC(=O)C=CCBr  2.420
CC(=O)[CH]C(=O)C=CCBr   CC(=O)[CH-]C(=O)C=CCBr   3.137